Electron affinities of radicals (calculated, isolated molecules, 298.15 K, from a machine-learned potential, ±0.7 kcal/mol)

radical                               anion                                 electron affinity (kcal/mol)
CC(=O)[CH]CC(C)Cc1ccccc1              CC(=O)[CH-]CC(C)Cc1ccccc1             41.7
[CH2]C(=O)CCC(C)Cc1ccccc1             [CH2-]C(=O)CCC(C)Cc1ccccc1            47.8
C#Cc1ccccc1C([O])c1nn[nH]c1Sc1ncsn1   C#Cc1ccccc1C([O-])c1nn[nH]c1Sc1ncsn1  68.4
[C]#Cc1ccccc1C(O)c1nn[nH]c1Sc1ncsn1   [C-]#Cc1ccccc1C(O)c1nn[nH]c1Sc1ncsn1  84.5
C#Cc1ccccc1C(O)C1=C(Sc2ncsn2)[N]N=N1  C#Cc1ccccc1C(O)c1nn[n-]c1Sc1ncsn1     88.5